Geometry of O=C[C@H]1[C@H](C(=O)O)CCCN1CN[C@@H](CCO)[C@@]1(F)CCNC1, C15H26FN3O4 (calculated, isolated molecules, Å, at the energy minimum)

Rotational constants (GHz): 0.368, 0.150, 0.136

49
O=C[C@H]1[C@H](C(=O)O)CCCN1CN[C@@H](CCO)[C@@]1(F)CCNC1
H 1.8502 -0.6289 -0.5270
O -3.3378 0.5155 1.9690
H 1.8057 4.7227 -1.7283
O 2.3598 4.1938 -1.1402
H 0.2476 -0.8244 1.6057
H -4.0593 -1.2127 -0.0596
H 0.0699 -2.9296 0.4058
H -2.8384 -2.6534 -2.5959
H -0.9420 0.2966 -0.7945
H -1.5038 -1.4904 -2.4960
H -0.7620 0.6225 1.6231
N 0.2399 -3.4927 -1.6188
H 0.7577 -2.6267 -1.7223
C -0.7933 -3.5160 -2.6578
C 1.3037 1.9533 1.5284
C -1.8356 -2.4883 -2.2061
H -4.0636 -0.0629 2.2115
C 3.1707 1.0770 -0.5291
C -3.3915 0.7326 0.5656
H 2.5647 3.6915 1.6458
H -2.5889 1.4388 0.3532
H 4.1958 2.9420 -0.1053
C -0.0802 0.0296 1.0021
N -0.7212 -0.4928 -0.1992
O 1.9207 0.4012 3.2777
C 1.8119 1.5401 2.8982
H 0.3697 2.4947 1.7169
O 0.3695 4.0066 -0.1417
F -2.9158 -3.3908 -0.2739
H -1.9223 -1.5417 1.1401
H -1.2309 -4.5153 -2.6834
N 1.0193 0.8798 0.6035
H 4.0714 1.8454 1.2620
C 3.5358 2.2345 0.3913
C -1.9188 -1.2876 0.0766
H 2.6921 -0.3646 1.0047
H -3.2361 -0.2865 -1.3022
H 2.7120 1.4636 -1.4413
C -1.8198 -2.6078 -0.6823
H -0.3652 -3.3062 -3.6354
H 2.0627 2.3859 3.5707
H -4.3305 1.2173 0.2863
C 2.2794 2.9481 0.8931
C 2.1986 0.1380 0.1630
H -0.8230 -4.3897 -0.0530
C -0.5267 -3.3912 -0.3774
H 4.0692 0.5307 -0.8171
C 1.5425 3.7428 -0.1680
C -3.2142 -0.5444 -0.2384